## Calculated tautomers (isolated molecules, 298.15 K, ±0.6 kcal/mol)

tautomer A,tautomer B,ΔH (A to B) (kcal/mol),ΔG (A to B) (kcal/mol),B at equilibrium (%)
CC(=O)Oc1cccc(C(=O)CN)c1,C=C(O)Oc1cccc(C(=O)CN)c1,24.6,25.1,<1
CC(=O)Oc1cccc(C(=O)CN)c1,C=C(O)Oc1cccc(C(O)=CN)c1,30.7,31.8,<1
CC(=O)Oc1cccc(C(=O)CN)c1,C=C(O)Oc1cccc(C(O)C=N)c1,33.2,34.5,<1
CC(=O)Oc1cccc(C(=O)CN)c1,CC(=O)Oc1cccc(C(O)C=N)c1,8.2,9.1,<1
CC(=O)Oc1cccc(C(=O)C[N+](=O)[O-])c1,C=C(O)Oc1cccc(C(O)=C=[N+]([O-])O)c1,70.1,70.3,<1
CC(=O)Oc1cccc(C(=O)C[N+](=O)[O-])c1,C=C(O)Oc1cccc(C(=O)C[N+](=O)[O-])c1,24.5,25.7,<1
CC(=O)Oc1cccc(C(=O)C[N+](=O)[O-])c1,C=C(O)Oc1cccc(C(=O)C=[N+]([O-])O)c1,35.0,35.8,<1
CC(=O)Oc1cccc(C(=O)C[N+](=O)[O-])c1,CC(=O)Oc1cccc(C(=O)C=[N+]([O-])O)c1,2.9,4.1,<1
CC(=O)c1cccc(C(=O)CC#N)c1,C=C(O)c1cccc(C(=O)CC#N)c1,11.8,12.2,<1
CC(=O)c1cccc(C(=O)CC#N)c1,C=C(O)c1cccc(C(O)=CC#N)c1,14.8,15.2,<1
CC(=O)c1cccc(C(=O)CC#N)c1,CC(=O)c1cccc(C(O)=CC#N)c1,3.0,3.1,<1